# Conformers of CC[C@@H]1CC[C@H]2CCC[C@@H]3CCC[C@@H](C#N)[C@]32CC1, calculated (gas phase, atoms numbered as in the SMILES, hydrogens last, machine-learned potential, ±0.004 eV)

conformer  shape              energy above the lowest (eV)
1          C1-C2-C3-C4 -62°   0.000
2          C1-C2-C3-C4 -175°  0.054
3          C1-C2-C3-C4 -69°   0.060
4          C1-C2-C3-C4 55°    0.081
5          C1-C2-C3-C4 -69°   0.143